Vibrations, calculated (isolated molecules, harmonic)

C=C(CO/C=C\C1CC1)C(=O)O, C9H12O3

Vibrational wavenumbers, cm⁻¹: 16, 44, 48, 61, 100, 130, 204, 266, 302, 325, 342, 366, 430, 498, 551, 599, 630, 681, 704, 754, 776, 817, 830, 835, 860, 917, 923, 948, 969, 983, 991, 1051, 1066, 1075, 1140, 1149, 1165, 1201, 1206, 1221, 1241, 1268, 1326, 1349, 1373, 1417, 1434, 1457, 1474, 1497, 1514, 1693, 1725, 1808, 3030, 3106, 3144, 3149, 3157, 3166, 3182, 3193, 3230, 3245, 3268, 3774
Zero-point energy: 123.5 kcal/mol
Entropy at 298.15 K (vibrations below 60 cm^-1 counted as 60): 467.0 J/(mol K)
Rotational constants (GHz): 2.706, 0.358, 0.331

FC/C=C(\c1cccs1)C1CC1, C10H11FS

Vibrational wavenumbers, cm⁻¹: 50, 75, 93, 110, 130, 163, 214, 267, 292, 360, 440, 522, 525, 579, 588, 634, 691, 718, 763, 792, 837, 852, 870, 876, 880, 922, 932, 968, 1005, 1046, 1053, 1070, 1086, 1095, 1121, 1136, 1162, 1195, 1203, 1239, 1272, 1289, 1352, 1388, 1410, 1427, 1471, 1476, 1514, 1520, 1567, 1680, 3073, 3128, 3145, 3154, 3158, 3183, 3217, 3230, 3235, 3249, 3253
Zero-point energy: 115.7 kcal/mol
Entropy at 298.15 K (vibrations below 60 cm^-1 counted as 60): 445.0 J/(mol K)
Rotational constants (GHz): 0.892, 0.797, 0.445

COC[C@@H]1CC(=O)N1, C5H9NO2

Vibrational wavenumbers, cm⁻¹: 43, 97, 106, 176, 237, 349, 378, 387, 483, 529, 554, 740, 849, 920, 950, 998, 1037, 1074, 1095, 1154, 1181, 1191, 1201, 1214, 1234, 1269, 1290, 1376, 1387, 1444, 1468, 1483, 1501, 1508, 1522, 1855, 2973, 2999, 3014, 3057, 3083, 3094, 3146, 3163, 3636
Zero-point energy: 89.3 kcal/mol
Entropy at 298.15 K (vibrations below 60 cm^-1 counted as 60): 378.9 J/(mol K)
Rotational constants (GHz): 6.047, 1.005, 0.942